Calculated positions (Å) and forces (kJ/mol/Å, ±0.9), a distorted molecule. Atoms in the order of the SMILES, hydrogens last

**N#C[C@@H](CCO)Cc1ccc(C(F)(F)F)cc1**

Energy above the relaxed shape: 290.0 kJ/mol

29
positions, forces
N -0.248 -2.377 2.387 -175.5 723.0 -65.9
C -0.542 -1.170 2.256 208.5 -893.5 74.3
C -0.835 0.181 1.975 -147.9 172.1 -107.1
C 0.420 1.035 1.920 -61.3 62.5 7.9
C 1.116 1.009 3.250 79.2 605.9 -103.8
O 0.250 1.558 4.265 -237.0 -44.5 -594.5
C -1.715 0.362 0.675 34.0 -181.4 -43.4
C -0.950 -0.092 -0.615 -123.8 549.6 183.5
C -0.769 -1.326 -1.011 -447.1 -442.7 694.4
C -0.162 -1.719 -2.043 514.8 -166.4 -883.0
C 0.400 -0.735 -2.911 -67.3 236.0 276.3
C 1.059 -1.028 -4.162 502.7 -101.6 271.6
F 2.085 -0.164 -4.414 24.3 10.2 57.6
F 0.370 -0.971 -5.165 -408.3 -12.9 -479.5
F 1.658 -2.268 -4.121 -36.1 32.0 3.0
C 0.335 0.661 -2.504 -50.9 -301.8 -158.2
C -0.433 0.914 -1.415 -2.1 330.6 170.4
H -1.503 0.548 2.757 30.2 5.9 27.2
H 0.094 2.056 1.631 30.3 -40.3 40.3
H 1.098 0.710 1.139 6.5 -26.5 -5.0
H 2.101 1.666 3.100 -186.3 -100.4 57.4
H 1.451 0.108 3.470 116.2 -423.0 118.9
H 0.674 1.564 5.026 290.8 0.1 518.9
H -2.591 -0.334 0.760 49.0 83.0 10.3
H -2.045 1.424 0.671 25.4 -79.2 -36.4
H -1.230 -2.134 -0.346 64.6 101.2 -78.8
H 0.065 -2.736 -2.468 -82.6 74.3 126.7
H 0.703 1.436 -3.132 40.4 35.5 -25.9
H -0.550 2.028 -1.087 9.2 -207.5 -56.9